# Conformers (calculated, gas phase, atoms numbered as in the SMILES, hydrogens last, machine-learned potential, ±0.1 kcal/mol)

## CC#CCN=[N+]=[N-]

conformer	shape	relative energy (kcal/mol)
1	C3-C4-N5-N6 46°	0.00
2	C3-C4-N5-N6 46°	0.01
3	C3-C4-N5-N6 179°	1.81

## CC(=O)CN=[N+]=[N-]

conformer	shape	relative energy (kcal/mol)
1	C1-C2-C4-N5 170°; C2-C4-N5-N6 61°	0.00
2	C1-C2-C4-N5 11°; C2-C4-N5-N6 -176°	0.74
3	C1-C2-C4-N5 69°; C2-C4-N5-N6 72°	1.32